Calculated positions (Å), relaxed positions (Å), forces (eV/Å, ±0.009) and work on the way back, half of force times distance (eV), distorted molecules. Atoms in the order of the SMILES, hydrogens last

CC/C=C/N(C)CC1CCC1

C1: at (0.922, 3.272, -1.766); relaxed (0.915, 3.285, -1.777); force (-0.926, 0.356, -0.673); work (0.009)
C2: at (0.505, 3.256, -0.312); relaxed (0.527, 3.239, -0.301); force (1.169, -0.827, 0.542); work (0.023)
C3: at (-0.500, 2.221, 0.009); relaxed (-0.499, 2.183, -0.017); force (-0.472, -1.205, 0.190); work (0.020)
C4: at (-0.285, 1.182, 0.858); relaxed (-0.279, 1.174, 0.839); force (0.585, 0.926, -0.439); work (0.002)
N5: at (-1.144, 0.187, 1.253); relaxed (-1.175, 0.188, 1.225); force (-1.798, -0.798, -0.241); work (0.031)
C6: at (-2.457, 0.119, 0.574); relaxed (-2.440, 0.161, 0.533); force (2.893, 3.454, -3.162); work (0.162)
C7: at (-0.565, -1.124, 1.506); relaxed (-0.599, -1.112, 1.526); force (-0.705, 1.448, 4.389); work (0.065)
C8: at (-0.191, -1.841, 0.368); relaxed (-0.172, -1.923, 0.317); force (3.155, -3.604, -3.961); work (0.279)
C9: at (1.117, -1.418, -0.490); relaxed (1.054, -1.465, -0.505); force (-2.911, -0.740, -2.015); work (0.124)
C10: at (1.448, -2.921, -0.674); relaxed (1.441, -2.951, -0.664); force (1.282, 0.115, 0.732); work (-0.003)
C11: at (0.619, -3.290, 0.566); relaxed (0.560, -3.261, 0.567); force (-3.933, 0.756, -3.089); work (0.125)
H12: at (1.605, 4.081, -1.964); relaxed (1.647, 4.068, -1.972); force (0.655, 0.090, 0.038); work (0.013)
H13: at (0.068, 3.528, -2.413); relaxed (0.042, 3.479, -2.400); force (0.038, -0.386, 0.181); work (0.010)
H14: at (1.325, 2.312, -2.096); relaxed (1.340, 2.331, -2.090); force (0.047, 0.188, 0.111); work (0.002)
H15: at (0.105, 4.189, 0.005); relaxed (0.147, 4.221, -0.006); force (-0.172, 1.127, 0.016); work (0.014)
H16: at (1.410, 3.086, 0.292); relaxed (1.414, 3.054, 0.309); force (-0.230, 0.059, 0.004); work (-0.001)
H17: at (-1.427, 2.333, -0.548); relaxed (-1.442, 2.258, -0.545); force (-0.074, -0.270, 0.204); work (0.011)
H18: at (0.680, 1.109, 1.369); relaxed (0.680, 1.103, 1.341); force (-0.176, 0.094, -0.227); work (0.003)
H19: at (-2.325, -0.023, -0.608); relaxed (-2.335, -0.007, -0.546); force (-0.264, 0.145, 2.258); work (0.072)
H20: at (-3.047, -0.622, 0.940); relaxed (-3.058, -0.632, 0.952); force (-1.580, -2.030, 1.235); work (0.026)
H21: at (-2.894, 1.139, 0.683); relaxed (-2.953, 1.112, 0.676); force (-0.072, -0.914, 0.002); work (0.014)
H22: at (0.263, -0.996, 2.234); relaxed (0.269, -0.952, 2.172); force (0.103, 0.213, -0.636); work (0.025)
H23: at (-1.242, -1.718, 2.165); relaxed (-1.332, -1.679, 2.107); force (-0.190, 0.391, -0.681); work (0.036)
H24: at (-0.996, -2.032, -0.342); relaxed (-1.023, -2.088, -0.348); force (-0.122, 0.134, 0.095); work (-0.002)
H25: at (0.918, -0.793, -1.430); relaxed (0.882, -0.870, -1.399); force (0.308, -0.875, 1.335); work (0.049)
H26: at (1.805, -0.927, 0.110); relaxed (1.767, -0.942, 0.134); force (1.356, 0.883, 1.168); work (-0.018)
H27: at (2.543, -3.159, -0.635); relaxed (2.495, -3.213, -0.613); force (-0.956, 0.031, -0.073); work (0.021)
H28: at (1.024, -3.370, -1.555); relaxed (1.012, -3.376, -1.570); force (-0.155, 0.072, -0.431); work (0.004)
H29: at (-0.021, -4.218, 0.618); relaxed (-0.026, -4.178, 0.568); force (0.737, 0.920, -0.412); work (0.027)
H30: at (1.089, -3.190, 1.435); relaxed (1.143, -3.210, 1.487); force (2.407, 0.251, 3.538); work (0.154)

Sum of the work: 1.299 eV. Energy above the relaxed shape: 1.280 eV

Cc1ccc(CN(C)/C=C\F)cc1

C1: at (-0.040, 2.255, -3.868); relaxed (-0.040, 2.255, -3.868); force (0.545, -1.652, -1.574); work (0.000)
C2: at (-0.154, 1.665, -2.491); relaxed (-0.154, 1.665, -2.491); force (0.002, -0.078, -0.070); work (0.000)
C3: at (0.209, 2.396, -1.364); relaxed (0.209, 2.396, -1.364); force (0.027, 0.032, -0.013); work (0.000)
C4: at (0.083, 1.853, -0.088); relaxed (0.083, 1.853, -0.088); force (-0.011, -0.006, 0.004); work (0.000)
C5: at (-0.416, 0.569, 0.091); relaxed (-0.416, 0.569, 0.091); force (0.003, -0.017, 0.005); work (0.000)
C6: at (-0.579, -0.015, 1.470); relaxed (-0.579, -0.015, 1.470); force (0.018, 0.028, 0.014); work (0.000)
N7: at (-0.013, -1.354, 1.575); relaxed (-0.013, -1.354, 1.575); force (-0.021, -0.007, 0.016); work (0.000)
C8: at (1.431, -1.377, 1.415); relaxed (1.431, -1.377, 1.415); force (0.024, -0.008, -0.003); work (0.000)
C9: at (-0.565, -2.122, 2.591); relaxed (-0.565, -2.122, 2.591); force (0.001, 0.022, -0.035); work (0.000)
C10: at (-0.042, -3.087, 3.350); relaxed (-0.042, -3.087, 3.350); force (0.024, -0.035, 0.021); work (0.000)
F11: at (1.246, -3.495, 3.293); relaxed (1.246, -3.495, 3.293); force (-0.021, 0.008, 0.004); work (0.000)
C12: at (-0.778, -0.170, -1.035); relaxed (-0.778, -0.170, -1.035); force (-0.016, -0.004, -0.017); work (0.000)
C13: at (-0.648, 0.371, -2.306); relaxed (-0.648, 0.371, -2.306); force (0.002, -0.010, 0.028); work (0.000)
H14: at (0.246, 1.418, -4.674); relaxed (0.220, 1.493, -4.601); force (-0.632, 1.860, 1.764); work (0.142)
H15: at (-0.986, 2.703, -4.179); relaxed (-0.986, 2.703, -4.179); force (0.038, -0.088, -0.060); work (0.000)
H16: at (0.720, 3.033, -3.899); relaxed (0.720, 3.033, -3.899); force (0.034, -0.056, -0.061); work (0.000)
H17: at (0.607, 3.396, -1.483); relaxed (0.607, 3.396, -1.483); force (0.001, -0.002, 0.000); work (0.000)
H18: at (0.383, 2.435, 0.775); relaxed (0.383, 2.435, 0.775); force (0.001, 0.004, -0.002); work (0.000)
H19: at (-0.126, 0.665, 2.206); relaxed (-0.126, 0.665, 2.206); force (-0.009, -0.012, -0.008); work (0.000)
H20: at (-1.640, -0.087, 1.711); relaxed (-1.640, -0.087, 1.711); force (-0.006, -0.002, 0.001); work (0.000)
H21: at (1.687, -0.807, 0.525); relaxed (1.687, -0.807, 0.525); force (-0.004, 0.003, -0.002); work (0.000)
H22: at (1.776, -2.397, 1.288); relaxed (1.776, -2.397, 1.288); force (-0.001, 0.000, -0.001); work (0.000)
H23: at (1.945, -0.937, 2.277); relaxed (1.945, -0.937, 2.277); force (-0.002, 0.001, 0.006); work (0.000)
H24: at (-1.616, -1.941, 2.768); relaxed (-1.616, -1.941, 2.768); force (-0.010, 0.005, 0.004); work (0.000)
H25: at (-0.630, -3.649, 4.057); relaxed (-0.630, -3.649, 4.057); force (0.011, 0.008, -0.009); work (0.000)
H26: at (-1.144, -1.180, -0.907); relaxed (-1.144, -1.180, -0.907); force (0.001, 0.011, -0.002); work (0.000)
H27: at (-0.926, -0.218, -3.170); relaxed (-0.926, -0.218, -3.170); force (0.003, -0.004, -0.008); work (0.000)

Sum of the work: 0.142 eV. Energy above the relaxed shape: 0.159 eV

C=CC[C@H](Cl)[S@](C)=O

C1: at (2.952, -0.588, 0.075); relaxed (2.952, -0.588, 0.075); force (0.090, 0.126, 0.211); work (0.000)
C2: at (1.884, -0.114, 0.712); relaxed (1.884, -0.114, 0.712); force (0.388, 1.946, 3.021); work (0.000)
C3: at (0.477, -0.324, 0.239); relaxed (0.477, -0.324, 0.239); force (0.020, 0.147, 0.168); work (0.000)
C4: at (-0.171, 0.982, -0.184); relaxed (-0.171, 0.982, -0.184); force (0.000, 0.016, 0.025); work (0.000)
Cl5: at (-0.535, 2.050, 1.191); relaxed (-0.535, 2.050, 1.191); force (-0.020, 0.000, -0.017); work (0.000)
S6: at (-1.698, 0.770, -1.178); relaxed (-1.698, 0.770, -1.178); force (0.006, 0.010, -0.003); work (0.000)
C7: at (-2.659, -0.182, 0.003); relaxed (-2.659, -0.182, 0.003); force (0.003, -0.009, -0.005); work (0.000)
O8: at (-1.317, -0.164, -2.263); relaxed (-1.317, -0.164, -2.263); force (0.002, -0.003, 0.009); work (0.000)
H9: at (2.852, -1.175, -0.829); relaxed (2.852, -1.175, -0.829); force (-0.049, 0.013, 0.017); work (0.000)
H10: at (3.951, -0.406, 0.444); relaxed (3.951, -0.406, 0.444); force (-0.002, -0.010, -0.019); work (0.000)
H11: at (2.033, 0.591, 1.794); relaxed (2.009, 0.473, 1.614); force (-0.471, -2.220, -3.422); work (0.445)
H12: at (-0.122, -0.780, 1.027); relaxed (-0.122, -0.780, 1.027); force (-0.011, -0.009, 0.016); work (0.000)
H13: at (0.465, -0.982, -0.633); relaxed (0.465, -0.982, -0.633); force (0.044, -0.003, -0.001); work (0.000)
H14: at (0.485, 1.538, -0.852); relaxed (0.485, 1.538, -0.852); force (0.002, 0.000, -0.004); work (0.000)
H15: at (-2.769, 0.377, 0.930); relaxed (-2.769, 0.377, 0.930); force (0.005, -0.004, 0.000); work (0.000)
H16: at (-3.629, -0.332, -0.463); relaxed (-3.629, -0.332, -0.463); force (-0.007, 0.001, -0.001); work (0.000)
H17: at (-2.174, -1.142, 0.162); relaxed (-2.174, -1.142, 0.162); force (0.002, -0.001, 0.005); work (0.000)

Sum of the work: 0.445 eV. Energy above the relaxed shape: 0.544 eV

OCCCC[C@H](Br)C(F)F

O1: at (0.400, -3.094, 1.442); relaxed (0.410, -3.103, 1.431); force (0.408, -0.506, 0.755); work (0.000)
C2: at (1.138, -1.890, 1.715); relaxed (1.121, -1.905, 1.718); force (0.105, -0.752, -0.823); work (0.004)
C3: at (0.863, -0.890, 0.610); relaxed (0.850, -0.923, 0.599); force (-0.122, -1.479, -0.869); work (0.030)
C4: at (-0.585, -0.534, 0.530); relaxed (-0.620, -0.532, 0.517); force (-1.977, -0.108, -1.398); work (0.044)
C5: at (-0.988, 0.355, -0.721); relaxed (-0.962, 0.332, -0.689); force (2.006, -1.358, 1.755); work (0.070)
C6: at (-0.162, 1.594, -0.800); relaxed (-0.157, 1.613, -0.796); force (0.271, 1.208, -0.186); work (0.012)
Br7: at (-0.434, 2.788, 0.755); relaxed (-0.435, 2.774, 0.745); force (0.012, -0.244, -0.281); work (0.003)
C8: at (-0.477, 2.414, -2.034); relaxed (-0.484, 2.422, -2.034); force (-0.535, -0.831, 0.003); work (-0.001)
F9: at (-0.095, 1.688, -3.131); relaxed (-0.087, 1.710, -3.125); force (0.033, 0.246, 0.227); work (0.004)
F10: at (-1.808, 2.605, -2.139); relaxed (-1.816, 2.620, -2.153); force (-0.253, 0.107, -0.129); work (0.003)
H11: at (0.566, -3.745, 2.162); relaxed (0.550, -3.721, 2.149); force (-0.142, 0.949, -0.901); work (0.018)
H12: at (0.810, -1.487, 2.640); relaxed (0.787, -1.480, 2.671); force (-0.272, 0.485, 1.048); work (0.021)
H13: at (2.207, -2.102, 1.780); relaxed (2.193, -2.104, 1.789); force (-0.001, -0.017, -0.033); work (0.000)
H14: at (1.463, -0.027, 0.779); relaxed (1.472, -0.042, 0.772); force (0.594, 0.764, 0.147); work (-0.004)
H15: at (1.157, -1.341, -0.364); relaxed (1.173, -1.373, -0.344); force (0.061, 0.248, 0.567); work (0.002)
H16: at (-0.921, -0.021, 1.402); relaxed (-0.904, -0.011, 1.434); force (-0.023, 0.590, 0.843); work (0.016)
H17: at (-1.237, -1.440, 0.509); relaxed (-1.221, -1.439, 0.468); force (0.723, 0.468, -0.196); work (0.010)
H18: at (-0.767, -0.217, -1.601); relaxed (-0.772, -0.230, -1.607); force (-0.005, -0.327, -0.624); work (0.004)
H19: at (-2.015, 0.579, -0.694); relaxed (-2.022, 0.585, -0.679); force (-1.228, 0.337, 0.036); work (0.006)
H20: at (0.920, 1.471, -0.832); relaxed (0.913, 1.421, -0.811); force (-0.137, -0.441, 0.194); work (0.014)
H21: at (-0.004, 3.368, -2.049); relaxed (0.011, 3.391, -2.057); force (0.483, 0.663, -0.134); work (0.012)

Sum of the work: 0.266 eV. Energy above the relaxed shape: 0.266 eV

FC(F)(F)c1ccc(CC=S)cc1

F1: at (3.448, 1.870, -0.949); relaxed (3.433, 1.835, -0.969); force (-0.220, -0.985, 0.196); work (0.017)
C2: at (3.179, 0.658, -0.373); relaxed (3.159, 0.660, -0.393); force (-0.979, 0.336, -1.231); work (0.022)
F3: at (3.828, -0.291, -1.057); relaxed (3.820, -0.283, -1.071); force (0.085, 0.255, -0.151); work (0.002)
F4: at (3.696, 0.697, 0.821); relaxed (3.692, 0.699, 0.838); force (0.633, 0.064, 1.353); work (0.010)
C5: at (1.685, 0.364, -0.325); relaxed (1.684, 0.390, -0.346); force (0.909, 2.702, -0.279); work (0.038)
C6: at (0.793, 1.443, -0.242); relaxed (0.794, 1.449, -0.230); force (0.454, -0.515, 0.202); work (0.000)
C7: at (-0.562, 1.216, -0.151); relaxed (-0.569, 1.194, -0.146); force (0.679, -1.017, 0.045); work (0.009)
C8: at (-1.022, -0.089, -0.159); relaxed (-1.051, -0.112, -0.175); force (-0.635, -1.805, -0.261); work (0.032)
C9: at (-2.529, -0.422, -0.037); relaxed (-2.526, -0.405, -0.048); force (0.652, 1.907, -0.876); work (0.022)
C10: at (-2.821, -0.831, 1.339); relaxed (-2.841, -0.839, 1.354); force (-0.732, -0.961, 0.624); work (0.016)
S11: at (-3.428, -2.273, 1.773); relaxed (-3.453, -2.271, 1.775); force (0.128, 0.124, -0.100); work (-0.002)
C12: at (-0.121, -1.185, -0.281); relaxed (-0.144, -1.167, -0.283); force (-0.046, 3.453, 0.272); work (0.031)
C13: at (1.237, -0.901, -0.359); relaxed (1.219, -0.921, -0.370); force (-0.507, -2.512, -0.136); work (0.030)
H14: at (1.157, 2.440, -0.205); relaxed (1.161, 2.465, -0.217); force (0.338, 0.590, -0.075); work (0.009)
H15: at (-1.225, 2.024, -0.044); relaxed (-1.264, 2.020, -0.067); force (-0.802, 0.870, 0.024); work (0.014)
H16: at (-2.824, -1.166, -0.763); relaxed (-2.832, -1.184, -0.744); force (-0.023, -0.264, -0.001); work (0.002)
H17: at (-3.090, 0.527, -0.277); relaxed (-3.094, 0.502, -0.268); force (0.397, -0.856, 0.296); work (0.011)
H18: at (-2.639, -0.122, 2.129); relaxed (-2.598, -0.107, 2.124); force (0.229, 0.412, 0.101); work (0.008)
H19: at (-0.483, -2.149, -0.288); relaxed (-0.510, -2.184, -0.299); force (-0.656, -1.909, -0.049); work (0.043)
H20: at (1.923, -1.732, -0.465); relaxed (1.917, -1.740, -0.463); force (0.091, 0.112, 0.043); work (-0.001)

Sum of the work: 0.313 eV. Energy above the relaxed shape: 0.307 eV